# Bond strengths of OCc1cc(Br)ccn1 (calculated, gas phase, 298.15 K, from a machine-learned potential, ±0.5 kcal/mol)

bond	radicals formed	bond dissociation enthalpy (kcal/mol)
C-O	hydroxyl radical, [OH] + [CH2]c1cc(Br)ccn1	84.5
C-C	[CH2]O + Brc1c[c]ncc1	97.8
C-Br	OCc1c[c]ccn1 + bromine atom, [Br]	81.2
O-H	[O]Cc1cc(Br)ccn1 + hydrogen atom, [H]	106.3
C-H	O[CH]c1cc(Br)ccn1 + hydrogen atom, [H]	79.4
C-H	OCc1[c]c(Br)ccn1 + hydrogen atom, [H]	114.6
C-H	OCc1cc(Br)[c]cn1 + hydrogen atom, [H]	115.4
C-H	OCc1cc(Br)c[c]n1 + hydrogen atom, [H]	108.6